Electron affinities of radicals (calculated, gas phase, 298.15 K, machine-learned potential, ±0.5 kcal/mol)

| radical | anion | electron affinity (kcal/mol) |
| --- | --- | --- |
| CN(C)c1nc([NH])cs1 | CN(C)c1nc([NH-])cs1 | 29.1 |
| CN(C)c1nc([O])cs1 | CN(C)c1nc([O-])cs1 | 42.0 |
| CN(C)c1nc([S])cs1 | CN(C)c1nc([S-])cs1 | 49.5 |
| COc1csc(C[NH])n1 | COc1csc(C[NH-])n1 | 28.2 |
| COc1csc(C[O])n1 | COc1csc(C[O-])n1 | 58.4 |
| COc1nc(C[O])cs1 | COc1nc(C[O-])cs1 | 50.2 |